# Bond lengths and angles, calculated (isolated molecules, atoms numbered as in the SMILES, hydrogens last)

## C1CN[C@H]2[C@@H](C1)C[C@H]1CCOC[C@@H]12

bond: length (Å)
- C1-C2: 1.518
- C2-N3: 1.455
- N3-C4: 1.463
- C4-C5: 1.549
- C5-C6: 1.528
- C5-C7: 1.536
- C7-C8: 1.523
- C8-C9: 1.515
- C9-C10: 1.529
- C10-O11: 1.420
- O11-C12: 1.423
- C12-C13: 1.513
- C6-C1: 1.523
- C13-C8: 1.527
- C13-C4: 1.542

angle: value (degrees)
- C2-C1-C6: 109.1
- C1-C2-N3: 107.8
- C2-N3-C4: 114.0
- N3-C4-C5: 110.5
- N3-C4-C13: 108.1
- C5-C4-C13: 104.0
- C4-C5-C6: 115.2
- C4-C5-C7: 103.9
- C6-C5-C7: 118.2
- C5-C6-C1: 113.7
- C5-C7-C8: 99.6
- C7-C8-C9: 123.8
- C7-C8-C13: 102.4
- C9-C8-C13: 108.5

## C1CN[C@H]2[C@H](C1)CC[C@H]1NC[C@H]21

bond: length (Å)
- C1-C2: 1.521
- C2-N3: 1.459
- N3-C4: 1.456
- C4-C5: 1.543
- C5-C6: 1.525
- C5-C7: 1.538
- C7-C8: 1.543
- C8-C9: 1.505
- C9-N10: 1.484
- N10-C11: 1.499
- C11-C12: 1.540
- C6-C1: 1.526
- C12-C9: 1.519
- C12-C4: 1.502

angle: value (degrees)
- C2-C1-C6: 110.7
- C1-C2-N3: 109.4
- C2-N3-C4: 111.2
- N3-C4-C5: 108.8
- N3-C4-C12: 114.0
- C5-C4-C12: 104.7
- C4-C5-C6: 109.5
- C4-C5-C7: 113.7
- C6-C5-C7: 111.7
- C5-C6-C1: 110.9
- C5-C7-C8: 114.7
- C7-C8-C9: 104.1
- C8-C9-N10: 127.6
- C8-C9-C12: 112.5

## C1CN[C@H]2[C@H](C1)CC[C@H]1NC[C@@H]21

bond: length (Å)
- C1-C2: 1.521
- C2-N3: 1.460
- N3-C4: 1.458
- C4-C5: 1.525
- C5-C6: 1.524
- C5-C7: 1.522
- C7-C8: 1.525
- C8-C9: 1.532
- C9-N10: 1.486
- N10-C11: 1.486
- C11-C12: 1.539
- C6-C1: 1.526
- C12-C9: 1.546
- C12-C4: 1.512

angle: value (degrees)
- C2-C1-C6: 110.5
- C1-C2-N3: 109.5
- C2-N3-C4: 111.3
- N3-C4-C5: 109.5
- N3-C4-C12: 110.6
- C5-C4-C12: 113.1
- C4-C5-C6: 109.3
- C4-C5-C7: 109.5
- C6-C5-C7: 113.5
- C5-C6-C1: 110.7
- C5-C7-C8: 109.9
- C7-C8-C9: 112.5
- C8-C9-N10: 114.4
- C8-C9-C12: 113.5

## C1CN[C@H]2[C@H](C1)CC[C@@H]1NC[C@H]21

bond: length (Å)
- C1-C2: 1.519
- C2-N3: 1.458
- N3-C4: 1.458
- C4-C5: 1.526
- C5-C6: 1.525
- C5-C7: 1.524
- C7-C8: 1.524
- C8-C9: 1.513
- C9-N10: 1.500
- N10-C11: 1.498
- C11-C12: 1.541
- C6-C1: 1.524
- C12-C9: 1.544
- C12-C4: 1.526

angle: value (degrees)
- C2-C1-C6: 110.1
- C1-C2-N3: 108.9
- C2-N3-C4: 112.2
- N3-C4-C5: 110.2
- N3-C4-C12: 109.2
- C5-C4-C12: 112.7
- C4-C5-C6: 110.0
- C4-C5-C7: 108.9
- C6-C5-C7: 111.9
- C5-C6-C1: 111.6
- C5-C7-C8: 111.3
- C7-C8-C9: 113.1
- C8-C9-N10: 118.6
- C8-C9-C12: 119.3

## C1CN[C@H]2[C@H](C1)CC[C@@H]1NC[C@@H]21

bond: length (Å)
- C1-C2: 1.525
- C2-N3: 1.465
- N3-C4: 1.456
- C4-C5: 1.542
- C5-C6: 1.521
- C5-C7: 1.535
- C7-C8: 1.561
- C8-C9: 1.515
- C9-N10: 1.488
- N10-C11: 1.499
- C11-C12: 1.540
- C6-C1: 1.531
- C12-C9: 1.516
- C12-C4: 1.517

angle: value (degrees)
- C2-C1-C6: 111.9
- C1-C2-N3: 110.7
- C2-N3-C4: 109.2
- N3-C4-C5: 107.8
- N3-C4-C12: 116.1
- C5-C4-C12: 106.7
- C4-C5-C6: 108.2
- C4-C5-C7: 111.4
- C6-C5-C7: 116.5
- C5-C6-C1: 108.5
- C5-C7-C8: 112.2
- C7-C8-C9: 106.6
- C8-C9-N10: 125.9
- C8-C9-C12: 111.8

## C1CN[C@H]2[C@@H](C1)CCC[C@H]2CC[N@]1[C@H]2CCCN[C@H]21

bond: length (Å)
- C1-C2: 1.516
- C2-N3: 1.460
- N3-C4: 1.466
- C4-C5: 1.537
- C5-C6: 1.542
- C5-C7: 1.528
- C7-C8: 1.522
- C8-C9: 1.523
- C9-C10: 1.529
- C10-C11: 1.547
- C11-C12: 1.526
- C12-N13: 1.455
- N13-C14: 1.459
- C14-C15: 1.507
- C15-C16: 1.526
- C16-C17: 1.525
- C17-N18: 1.460
- N18-C19: 1.424
- C6-C1: 1.532
- C19-N13: 1.476
- C10-C4: 1.537
- C19-C14: 1.486

angle: value (degrees)
- C2-C1-C6: 110.3
- C1-C2-N3: 109.0
- C2-N3-C4: 116.5
- N3-C4-C5: 113.2
- N3-C4-C10: 111.9
- C5-C4-C10: 110.3
- C4-C5-C6: 110.8
- C4-C5-C7: 111.1
- C6-C5-C7: 112.7
- C5-C6-C1: 112.7
- C5-C7-C8: 111.1
- C7-C8-C9: 110.8
- C8-C9-C10: 111.3
- C9-C10-C11: 113.4